Electron affinities of radicals (calculated, gas phase, 298.15 K, ±0.5 kcal/mol)

| radical | anion | electron affinity (kcal/mol) |
| --- | --- | --- |
| [CH2]C(=O)CC(CO)NC(C)=O | [CH2-]C(=O)CC(CO)NC(C)=O | 62.2 |
| CC(=O)[CH]C(CO)NC(C)=O | CC(=O)[CH-]C(CO)NC(C)=O | 62.3 |
| CC(=O)CC(C[O])NC(C)=O | CC(=O)CC(C[O-])NC(C)=O | 64.3 |
| CC(=O)CC(CO)[N]C(C)=O | CC(=O)CC(CO)[N-]C(C)=O | 75.0 |
| [CH2]C(=O)NC(CO)CC(C)=O | [CH2-]C(=O)NC(CO)CC(C)=O | 51.5 |
| CCOC1([C](N)C(=O)Nc2cnnc(C(=O)OC)c2)CCCS1 | CCOC1([C-](N)C(=O)Nc2cnnc(C(=O)OC)c2)CCCS1 | 43.4 |
| CCOC1(C(N)C(=O)[N]c2cnnc(C(=O)OC)c2)CCCS1 | CCOC1(C(N)C(=O)[N-]c2cnnc(C(=O)OC)c2)CCCS1 | 88.5 |
| [O]C(=O)C1CC2CCCCC2CO1 | O=C([O-])C1CC2CCCCC2CO1 | 83.6 |
| O=C(O)[C]1CC2CCCCC2CO1 | O=C(O)[C-]1CC2CCCCC2CO1 | 31.8 |